**Computed isomers of C6H10BrCl (isolated molecules, 298.15 K, machine-learned potential, ±0.8 kJ/mol)**

| isomer | relative enthalpy (kJ/mol) |
| --- | --- |
| Cl[C@H]1CCCC[C@@H]1Br | 0 |
| Cl[C@H]1CCCC[C@H]1Br | 6 |